# Calculated geometry (isolated molecules, Å, at the energy minimum)

26
C8H16O2
H 0.2277 -4.1067 -1.4510
H -1.5571 -2.4412 -2.0291
C -1.0624 0.9383 -0.0275
C -0.9696 -0.2762 -0.9088
C 1.2449 1.8311 -0.5303
H -1.4492 1.7562 -0.6357
H 1.8450 0.5190 1.8199
H 0.4900 -3.2772 0.0865
C 0.2980 1.3573 0.5690
H 1.4331 1.0473 -1.2617
H 2.1976 2.1336 -0.0934
O -0.5723 -0.2764 -2.0481
H -1.7629 0.7357 0.7817
C -1.2421 -2.6157 -1.0030
C 0.1731 -3.1429 -0.9463
H 0.2509 -0.1986 2.0862
C 0.0371 2.5070 1.5389
H -1.9382 -3.2947 -0.5184
C 0.9293 0.1914 1.3265
H 1.1875 -0.6277 0.6544
H -0.6169 2.1921 2.3533
H 0.8267 2.6882 -1.0595
H 0.8559 -2.4578 -1.4430
O -1.3667 -1.3879 -0.2621
H -0.4338 3.3485 1.0289
H 0.9745 2.8571 1.9726
SMILES: CCOC(=O)CC(C)(C)C

17
C5H9NO2
O -0.5438 -0.5551 -2.1404
O 2.1008 0.3829 -1.6087
H -2.6182 -0.8463 -0.6579
C -0.8396 -0.6110 0.2749
H 1.8815 1.1918 1.1826
H -2.7300 -0.9525 0.9646
H -0.1204 -0.1635 2.2999
H -0.5158 -1.6528 0.4285
C 1.3000 0.4003 0.7180
H 0.6787 1.6939 -0.8704
H 1.7255 0.1611 -2.4678
H 1.8523 -0.5357 0.8167
N -2.2790 -0.4518 0.2115
C -0.1156 0.2630 1.2995
H -0.6098 1.2348 1.3414
C 1.0229 0.6550 -0.7547
C -0.1894 -0.2139 -1.0377
SMILES: N[C@@H]1CC[C@@H](O)C1=O

17
C5H9NO2
H 2.7189 0.4820 -0.8789
C -1.0482 -0.8579 0.1561
C 0.4634 0.8744 -0.5200
H -1.5753 -1.2462 -0.7165
H -0.5873 2.2436 1.3038
H 0.8652 -1.1930 1.1332
H -1.6017 -1.1557 1.0436
H -1.8660 1.3318 1.7522
C -0.9316 0.6714 0.0603
O 2.4603 -0.4478 -0.8685
H -1.6735 1.0967 -0.6247
C 0.4008 -1.3702 0.1630
O 1.0696 1.9176 -0.5645
C 1.0636 -0.4687 -0.8721
H 0.4857 -2.4259 -0.0799
N -0.9268 1.2925 1.3801
H 0.6828 -0.7446 -1.8672
SMILES: N[C@@H]1CC[C@H](O)C1=O

32
C15H14N2O
C 0.4269 4.8327 2.4712
N -1.1826 -1.0581 1.1158
C -1.3952 -2.3377 -4.0768
H -1.8969 -1.4392 0.5118
H -0.4493 -0.6655 -5.0413
H -0.3100 2.8476 4.0901
C -0.0208 -0.7054 -2.9507
H 1.6211 3.7190 0.3687
H -1.3213 -0.0571 1.1732
H 2.1681 -0.9761 1.1255
C -0.9942 -2.5218 -1.6970
H -1.1513 -3.0668 -0.7782
H 0.2544 -2.4390 0.6026
C 1.4686 1.6375 0.8797
C -1.5815 -2.9946 -2.8707
H 1.1277 -1.3138 2.5119
C -0.2097 -1.3706 -1.7381
C 0.6312 3.4302 2.2510
C 1.2771 2.9941 1.0918
H 0.0338 0.4286 3.6954
H -1.8552 -2.7107 -4.9798
N 0.2614 5.9658 2.6458
C 0.1850 2.5042 3.1935
O 0.4281 -0.8251 -0.6633
C 1.1930 -0.7758 1.5674
C -0.6065 -1.1891 -4.1088
H 1.9589 1.2975 -0.0211
H -2.1893 -3.8874 -2.8280
C 0.3833 1.1488 2.9680
C 0.1314 -1.3559 0.6387
H 0.5909 0.1855 -2.9609
C 1.0229 0.6981 1.8127
SMILES: N#Cc1ccc(C[C@@H](N)Oc2ccccc2)cc1

24
C12H8N2O2
H -3.7373 -1.1547 -2.6268
H -1.5908 -1.8819 1.0282
H 0.0377 1.8176 -2.7435
H -2.0701 0.5471 -3.2800
C -2.8986 -0.9274 -1.9856
H 1.9146 2.2065 -1.1246
H 4.3118 0.2725 2.7117
C 2.3156 0.9978 1.1973
C 0.1074 1.2682 -1.8144
C 3.3633 0.4823 3.1987
C 1.1332 1.4863 -0.9382
H 3.3557 1.5155 3.5352
C -1.7078 -1.3606 0.0897
C -2.7613 -1.6211 -0.7547
C -1.9738 0.0142 -2.3438
N 0.2800 -0.1684 0.5985
C -0.8776 0.3054 -1.4958
O 3.1719 1.8146 0.9554
O 2.2785 0.2482 2.2924
C -3.7395 -2.6082 -0.3974
C -0.7450 -0.3894 -0.2686
C 1.1709 0.7337 0.2611
H 3.1964 -0.1948 4.0275
N -4.5353 -3.4032 -0.1224
SMILES: COC(=O)c1ccc2ccc(C#N)cc2n1

28
C12H15N
H -1.8126 -1.4506 2.1070
H 1.4323 2.4392 1.4714
N -0.8661 4.3968 0.6017
C 0.6299 0.8747 -2.6290
H 1.4277 0.6287 -0.1709
H -1.4295 1.3110 0.6430
C -0.9190 -0.7321 0.2208
H -0.6639 2.2558 -1.7286
C 0.1275 1.5261 -1.5816
C -3.2672 -1.5096 0.5971
C -0.0050 3.6268 0.5490
H -0.2136 0.6383 1.7246
H 0.2711 1.0597 -3.6312
C 0.2422 -1.6285 0.2764
C 0.5733 1.3089 -0.1665
H 2.2426 -4.0837 -0.2552
H 2.4581 -3.6526 1.4399
H 1.4092 0.1338 -2.5049
C 2.3551 -3.2493 0.4343
H -1.2615 -0.6747 -0.8153
C 1.2040 -2.3542 0.3526
H 1.8752 3.0445 -0.1240
C 1.0594 2.6249 0.4639
C -0.5360 0.6835 0.6809
H -3.5131 -1.3428 -0.4434
H 3.2750 -2.7237 0.1840
H -4.0511 -1.8799 1.2413
C -2.0440 -1.2707 1.0628
SMILES: C=C[C@@H](CC#N)C[C@@H](C#CC)C=C